## Geometry and vibrations (computed, gas phase, Å, at the energy minimum)

### NCCNC(=O)OCC1CC1, C7H14N2O2

25
NCCNC(=O)OCC1CC1
N -0.8677 -1.6768 3.5625
C -2.0497 -1.8091 2.7096
C -1.6419 -1.6690 1.2574
N -0.9825 -0.3986 1.0675
C -0.7974 0.1035 -0.1741
O -1.2995 -0.3360 -1.1865
O 0.0078 1.1879 -0.1305
C 0.2634 1.7934 -1.4084
C 1.2634 1.0258 -2.2127
C 2.2100 1.8014 -3.0853
C 2.7131 1.1285 -1.8390
H -1.1319 -1.6161 4.5355
H -0.2774 -2.4936 3.4705
H -2.7372 -1.0027 2.9639
H -2.5816 -2.7568 2.8367
H -0.9846 -2.4998 0.9760
H -2.5121 -1.7116 0.6064
H -0.3815 -0.0812 1.8093
H -0.6779 1.8949 -1.9451
H 0.6526 2.7802 -1.1638
H 0.9140 0.0761 -2.5893
H 2.1305 2.8788 -3.0755
H 2.4779 1.3759 -4.0395
H 2.9624 1.7560 -0.9961
H 3.3277 0.2489 -1.9496

Vibrational wavenumbers, cm⁻¹: 24, 51, 75, 81, 105, 132, 201, 245, 266, 280, 307, 367, 417, 499, 564, 593, 724, 780, 792, 819, 829, 852, 902, 926, 937, 946, 997, 1019, 1029, 1052, 1076, 1094, 1111, 1149, 1191, 1201, 1204, 1215, 1224, 1250, 1304, 1327, 1333, 1378, 1403, 1433, 1442, 1476, 1489, 1513, 1520, 1521, 1546, 1661, 1779, 2998, 3012, 3071, 3091, 3117, 3127, 3144, 3149, 3194, 3231, 3244, 3507, 3596, 3629
Zero-point energy: 136.9 kcal/mol
Entropy at 298.15 K (vibrations below 60 cm^-1 counted as 60): 460.0 J/(mol K)
Rotational constants (GHz): 2.860, 0.424, 0.401

### NCCOC(=O)NCC(=O)O, C5H10N2O4

21
NCCOC(=O)NCC(=O)O
N 3.5134 -0.8783 0.6090
C 2.5560 -1.7809 1.2307
C 1.2261 -1.1621 1.6007
O 0.6136 -0.7285 0.3771
C -0.5113 -0.0038 0.5392
O -0.9983 0.2867 1.6089
N -1.0245 0.3575 -0.6573
C -2.2029 1.1712 -0.7167
C -2.4885 1.5171 -2.1512
O -1.8365 1.1524 -3.0936
O -3.5758 2.2947 -2.2554
H 3.7428 -0.1214 1.2400
H 3.0991 -0.4565 -0.2114
H 3.0006 -2.1923 2.1373
H 2.3832 -2.6167 0.5526
H 0.5714 -1.8813 2.0932
H 1.3527 -0.3033 2.2592
H -0.5641 0.1085 -1.5154
H -3.0744 0.6614 -0.3020
H -2.0851 2.0960 -0.1499
H -3.6975 2.4793 -3.1950

Vibrational wavenumbers, cm⁻¹: 8, 31, 69, 71, 97, 115, 179, 206, 252, 285, 318, 371, 446, 490, 517, 565, 627, 651, 754, 792, 828, 880, 909, 918, 1015, 1028, 1057, 1102, 1147, 1181, 1218, 1225, 1253, 1254, 1286, 1333, 1391, 1397, 1412, 1448, 1490, 1503, 1513, 1560, 1668, 1784, 1823, 3053, 3053, 3057, 3086, 3099, 3114, 3504, 3589, 3642, 3775
Zero-point energy: 106.4 kcal/mol
Entropy at 298.15 K (vibrations below 60 cm^-1 counted as 60): 465.9 J/(mol K)
Rotational constants (GHz): 2.783, 0.406, 0.366